Heats of reaction (calculated, isolated molecules, 298.15 K, ±0.03 eV)

reaction: type | heat of reaction (eV)
CCNC(=O)NCC(N)=O + O ⇌ CCNC(=O)O + NCC(N)=O: hydrolysis of the C(=O)-N bond | 0.134
CCNC(=O)NCC=O + C#N ⇌ CCNC(=O)NCC(O)C#N: addition of hydrogen cyanide to the carbonyl group | -0.724
CCNC(=O)NCCc1ccccc1 + ClCl ⇌ CCNC(=O)NCCc1cccc(Cl)c1 + Cl: chlorination of the aromatic ring | -1.268